**Computed conformers (isolated molecules, atoms numbered as in the SMILES, hydrogens last, from a machine-learned potential, ±0.4 kJ/mol)**

CN[C@H]1CCCCC[C@@H]1B(O)O:

| conformer | shape | ΔE (kJ/mol) |
| --- | --- | --- |
| 1 | C1-N2-C3-C4 69°; C8-C9-B10-O11 106°; C9-B10-O11-H29 7°; C9-B10-O12-H30 178° | 0.00 |
| 2 | C1-N2-C3-C4 -63°; C8-C9-B10-O11 -115°; C9-B10-O11-H29 178°; C9-B10-O12-H30 1° | 9.60 |
| 3 | C1-N2-C3-C4 64°; C8-C9-B10-O11 -41°; C9-B10-O11-H29 -177°; C9-B10-O12-H30 179° | 10.90 |
| 4 | C1-N2-C3-C4 77°; C8-C9-B10-O11 -79°; C9-B10-O11-H29 -2°; C9-B10-O12-H30 3° | 13.30 |

CN[C@H]1CCCCC[C@H]2C[C@H]3CC[C@@H](OC(F)(F)F)C[C@H]3[C@H]21:

| conformer | shape | ΔE (kJ/mol) |
| --- | --- | --- |
| 1 | C1-N2-C3-C4 56°; C13-C14-O15-C16 -138°; C14-O15-C16-F17 -177° | 0.00 |
| 2 | C1-N2-C3-C4 68°; C13-C14-O15-C16 -93°; C14-O15-C16-F17 -66° | 1.85 |
| 3 | C1-N2-C3-C4 64°; C13-C14-O15-C16 -137°; C14-O15-C16-F17 64° | 3.43 |
| 4 | C1-N2-C3-C4 65°; C13-C14-O15-C16 -91°; C14-O15-C16-F17 174° | 3.45 |
| 5 | C1-N2-C3-C4 68°; C13-C14-O15-C16 -170°; C14-O15-C16-F17 -79° | 5.12 |

CN[C@H]1CCCCC[C@H]2C[C@H]3CC[C@@H](OC(F)(F)F)C[C@H]3[C@@H]21:

| conformer | shape | ΔE (kJ/mol) |
| --- | --- | --- |
| 1 | C1-N2-C3-C4 63°; C13-C14-O15-C16 -103°; C14-O15-C16-F17 177°; C10 on C11 axial; O15 on C14 equatorial; C22 on C21 equatorial | 0.00 |
| 2 | C1-N2-C3-C4 64°; C13-C14-O15-C16 -131°; C14-O15-C16-F17 63°; C10 on C11 axial; O15 on C14 equatorial; C22 on C21 equatorial | 0.07 |
| 3 | C1-N2-C3-C4 77°; C13-C14-O15-C16 -155°; C14-O15-C16-F17 174°; C10 on C11 equatorial; O15 on C14 axial; C22 on C21 axial | 12.55 |
| 4 | C1-N2-C3-C4 78°; C13-C14-O15-C16 -66°; C14-O15-C16-F17 -42°; C10 on C11 equatorial; O15 on C14 axial; C22 on C21 axial | 15.70 |

CN[C@H]1CCCCN1:

| conformer | shape | ΔE (kJ/mol) |
| --- | --- | --- |
| 1 | C1-N2-C3-C4 65°; N2 on C3 equatorial | 0.00 |
| 2 | C1-N2-C3-C4 -64°; N2 on C3 equatorial | 6.41 |
| 3 | C1-N2-C3-C4 -63°; N2 on C3 equatorial | 9.23 |
| 4 | C1-N2-C3-C4 165°; N2 on C3 equatorial | 9.95 |
| 5 | C1-N2-C3-C4 71°; N2 on C3 equatorial | 20.04 |

CN[C@H]1CCCCO1:

| conformer | shape | ΔE (kJ/mol) |
| --- | --- | --- |
| 1 | C1-N2-C3-C4 -62°; N2 on C3 equatorial | 0.00 |
| 2 | C1-N2-C3-C4 170°; N2 on C3 axial | 3.52 |
| 3 | C1-N2-C3-C4 169°; N2 on C3 equatorial | 6.17 |
| 4 | C1-N2-C3-C4 70°; N2 on C3 equatorial | 13.23 |
| 5 | C1-N2-C3-C4 96°; N2 on C3 axial | 18.64 |

CN[C@H]1CCCN1:

| conformer | shape | ΔE (kJ/mol) |
| --- | --- | --- |
| 1 | C1-N2-C3-C4 179° | 0.00 |
| 2 | C1-N2-C3-C4 176° | 1.31 |
| 3 | C1-N2-C3-C4 -63° | 3.23 |
| 4 | C1-N2-C3-C4 -180° | 6.11 |
| 5 | C1-N2-C3-C4 -52° | 6.84 |